Conformers of O=C(Cc1ccncc1)C(=O)Cc1cccs1 (calculated, gas phase, atoms numbered as in the SMILES, hydrogens last, machine-learned potential, ±0.4 kJ/mol)

conformer  shape                                                                                                 relative energy (kJ/mol)
1          O1-C2-C3-C4 -115°; C2-C3-C4-C5 -107°; O1-C2-C10-O11 -146°; C2-C10-C12-C13 67°; C10-C12-C13-C14 -105°  0.0
2          O1-C2-C3-C4 100°; C2-C3-C4-C5 -91°; O1-C2-C10-O11 147°; C2-C10-C12-C13 -75°; C10-C12-C13-C14 83°      1.4
3          O1-C2-C3-C4 96°; C2-C3-C4-C5 98°; O1-C2-C10-O11 179°; C2-C10-C12-C13 84°; C10-C12-C13-C14 -90°        11.7
4          O1-C2-C3-C4 -1°; C2-C3-C4-C5 -82°; O1-C2-C10-O11 -156°; C2-C10-C12-C13 72°; C10-C12-C13-C14 -90°      13.0
5          O1-C2-C3-C4 2°; C2-C3-C4-C5 79°; O1-C2-C10-O11 156°; C2-C10-C12-C13 -71°; C10-C12-C13-C14 95°         13.0